## Geometry and vibrations, calculated (isolated molecules, Å, at the energy minimum)

### O[C@@H]1CC[C@H](Oc2ccccc2)C1, C11H14O2

27
C11H14O2
C 1.1380 -1.9202 -1.0361
H -1.4533 1.2378 2.8328
H 3.7293 0.8657 -1.6408
H 1.9019 1.2443 -0.0556
H -2.6435 0.7740 -0.7797
C -0.8860 1.6376 0.2191
H -0.4037 1.6254 -0.7558
H 0.6668 0.9784 1.6462
H 0.4009 -2.6880 -0.8490
H -3.0135 2.1302 0.2700
H -1.9700 -1.3623 0.4675
C 2.1735 -2.1214 -1.9334
C 3.0063 0.0796 -1.4740
H -0.7602 2.6376 0.6366
C 1.0333 -0.7096 -0.3498
H 2.2446 -3.0629 -2.4592
C 1.9686 0.2977 -0.5684
C 3.1168 -1.1208 -2.1588
C -2.3798 1.2513 0.1616
H 3.9233 -1.2777 -2.8597
O -0.0117 -0.6213 0.5237
H -3.5264 0.4790 1.8656
H -1.1972 -0.5176 2.7885
C -1.3685 0.3671 2.1796
C -0.2560 0.6310 1.1805
O -2.8115 -1.0800 0.8394
C -2.6218 0.2452 1.3092

Harmonic vibrations (cm^-1): 30, 60, 76, 102, 181, 236, 297, 354, 404, 419, 430, 459, 485, 518, 590, 621, 703, 710, 758, 765, 789, 833, 836, 845, 895, 900, 910, 978, 979, 994, 998, 1006, 1018, 1039, 1048, 1094, 1103, 1108, 1171, 1188, 1198, 1206, 1247, 1258, 1269, 1291, 1323, 1329, 1343, 1355, 1362, 1363, 1390, 1458, 1472, 1484, 1492, 1506, 1532, 1637, 1652, 3053, 3054, 3069, 3075, 3102, 3113, 3128, 3129, 3184, 3191, 3202, 3212, 3221, 3794
Zero-point energy: 6.300 eV
Entropy at 298.15 K (vibrations below 60 cm^-1 counted as 60): 439.4 J/(mol K)
Rotational constants (GHz): 1.911, 0.467, 0.421

### O[C@@H]1CC[C@@H](c2ccc(F)cc2)C1, C11H13FO

26
C11H13FO
H 0.5674 -0.4254 1.8732
C 2.0029 -1.3226 -1.1462
C -2.9963 1.0001 1.4431
C -2.4883 0.7092 2.6930
C -2.1916 0.7681 0.3303
H 3.2176 0.4541 -1.5719
H -0.0101 -1.9499 -1.7025
F -3.2555 0.9240 3.7768
H 1.0279 1.8847 -1.1954
H 2.3778 -2.0671 -1.8493
H 2.2605 -0.3491 -3.5558
H -3.9967 1.3954 1.3482
C 1.2214 0.8905 -0.7967
C -1.2131 0.2005 2.8683
C 0.4919 -1.4446 -0.8802
O 1.7343 0.2329 -3.0045
H 2.5685 -1.4351 -0.2188
C 2.1869 0.1011 -1.6586
C -0.9033 0.2545 0.4587
H -0.6346 0.2371 -1.6375
H 1.6435 0.9979 0.2045
H 0.2916 -2.0209 0.0214
H -0.8531 -0.0124 3.8640
H -2.5774 0.9892 -0.6563
C -0.4298 -0.0228 1.7440
C -0.0423 0.0107 -0.7518

Harmonic vibrations (cm^-1): 25, 45, 77, 159, 185, 218, 288, 294, 390, 400, 413, 423, 426, 529, 542, 609, 650, 708, 736, 794, 817, 830, 844, 847, 881, 925, 939, 958, 958, 976, 1004, 1034, 1051, 1067, 1088, 1110, 1176, 1180, 1192, 1211, 1235, 1251, 1264, 1301, 1314, 1315, 1321, 1341, 1347, 1370, 1382, 1420, 1451, 1480, 1491, 1511, 1552, 1643, 1659, 3032, 3043, 3056, 3070, 3076, 3088, 3117, 3121, 3168, 3181, 3213, 3214, 3843
Zero-point energy: 5.943 eV
Entropy at 298.15 K (vibrations below 60 cm^-1 counted as 60): 440.4 J/(mol K)
Rotational constants (GHz): 2.525, 0.360, 0.343

### O[C@@H]1CC[C@H](c2ccc(F)cc2)C1, C11H13FO

26
C11H13FO
H -3.2486 0.4801 1.7970
C -3.1909 1.7072 0.0497
H 2.1996 1.3899 -0.0412
C 0.6493 -0.0011 -0.7518
H 1.6352 -2.1564 2.3153
H -0.7181 1.8366 -2.2224
C -0.7122 0.5849 -0.4837
H -0.2579 -2.0013 -0.4722
C 1.7124 0.4673 0.2696
H 2.2304 -2.8571 0.1752
C 2.6679 -0.7164 0.3919
H 3.3257 -0.7735 -0.4789
C 1.7225 -1.9118 0.3793
H 3.2946 -0.6844 1.2841
C -1.4365 0.2089 0.6515
H 1.2328 0.6501 1.2309
C 0.7072 -1.5536 -0.6992
H 1.0392 -1.9506 -1.6580
H -1.0206 -0.5289 1.3264
C -2.5094 2.1054 -1.0821
H -2.9446 2.8410 -1.7419
F -4.3951 2.2486 0.3109
O 1.0021 -2.0088 1.6098
C -2.6785 0.7655 0.9253
H 0.9586 0.3240 -1.7466
C -1.2651 1.5342 -1.3391

Harmonic vibrations (cm^-1): 47, 56, 87, 174, 208, 238, 298, 302, 390, 405, 411, 423, 426, 532, 545, 590, 645, 717, 739, 764, 830, 833, 850, 861, 867, 924, 932, 956, 976, 992, 1007, 1035, 1041, 1052, 1098, 1112, 1159, 1180, 1205, 1208, 1233, 1253, 1263, 1301, 1309, 1318, 1326, 1341, 1351, 1365, 1385, 1419, 1453, 1482, 1490, 1504, 1552, 1643, 1659, 3032, 3044, 3047, 3063, 3072, 3089, 3116, 3124, 3178, 3180, 3212, 3214, 3834
Zero-point energy: 5.949 eV
Entropy at 298.15 K (vibrations below 60 cm^-1 counted as 60): 436.6 J/(mol K)
Rotational constants (GHz): 2.059, 0.412, 0.375

### OC[C@@H]1CC[C@@H](C(F)(F)F)C1, C7H11F3O

22
C7H11F3O
H -0.8350 0.9109 1.1080
C 0.6456 0.4154 2.5028
O -1.1382 1.4486 -1.6891
C -0.7753 -1.2238 -0.5674
C -0.0004 0.2104 1.1637
H 1.0998 -0.9790 -1.6428
H -0.7901 -2.2295 -0.9835
H 1.0564 1.5044 -0.2426
H 0.6308 1.1244 -2.7241
F -0.2117 0.1884 3.5087
H -1.3867 -1.4499 1.5328
F 1.0984 1.6689 2.6502
H -1.4763 2.0320 -2.3690
H 1.9362 0.0527 0.2349
C 0.9506 0.4469 -0.0119
F 1.6936 -0.3999 2.6966
H 0.2802 -1.9218 1.1920
C -0.5086 -1.2118 0.9363
H -1.7434 -0.7634 -0.7655
C -0.1940 0.5609 -2.2783
H -0.6671 -0.0371 -3.0635
C 0.3351 -0.3477 -1.1880

Harmonic vibrations (cm^-1): 21, 68, 118, 149, 159, 235, 256, 283, 328, 352, 416, 476, 567, 569, 580, 636, 707, 795, 843, 876, 939, 951, 961, 993, 1013, 1026, 1096, 1126, 1137, 1157, 1169, 1204, 1230, 1237, 1266, 1278, 1300, 1304, 1330, 1339, 1352, 1358, 1396, 1435, 1449, 1495, 1498, 1517, 1526, 3002, 3044, 3052, 3056, 3061, 3070, 3080, 3112, 3122, 3127, 3865
Zero-point energy: 4.904 eV
Entropy at 298.15 K (vibrations below 60 cm^-1 counted as 60): 426.1 J/(mol K)
Rotational constants (GHz): 2.071, 0.645, 0.598

### OC[C@@H]1CC[C@H](C(F)(F)F)C1, C7H11F3O

22
C7H11F3O
H 1.8087 0.0426 -1.7006
H -2.7220 0.2089 -1.4892
H 2.0680 1.0675 0.3520
H -3.6914 1.5792 0.1186
F 1.9055 -0.0014 2.7138
C -0.7731 0.4848 -0.6387
F 3.2236 -0.9815 1.3198
C 1.9457 -0.6369 1.5352
H -2.5303 -0.4397 0.1506
H -0.5089 -0.0128 1.4309
C -2.2725 0.3962 -0.5093
H -0.4954 -1.6467 -0.6612
C 1.3601 -0.5670 -0.9176
O -2.7387 1.6258 0.0305
H 1.9208 -1.4982 -0.8702
C -0.1267 -0.7749 -1.2076
C 1.3999 0.2103 0.4199
H -0.3326 -0.9286 -2.2660
H -0.5350 1.3331 -1.2878
F 1.2576 -1.7810 1.6847
C -0.0506 0.6555 0.6982
H -0.1126 1.6649 1.0938

Harmonic vibrations (cm^-1): 37, 73, 82, 156, 188, 235, 252, 268, 334, 405, 419, 433, 519, 557, 595, 654, 663, 786, 848, 889, 937, 949, 964, 989, 1056, 1060, 1091, 1101, 1133, 1148, 1200, 1208, 1220, 1235, 1263, 1277, 1299, 1307, 1318, 1328, 1353, 1365, 1399, 1426, 1465, 1495, 1500, 1515, 1527, 2994, 3023, 3037, 3042, 3054, 3068, 3092, 3103, 3123, 3138, 3860
Zero-point energy: 4.901 eV
Entropy at 298.15 K (vibrations below 60 cm^-1 counted as 60): 427.6 J/(mol K)
Rotational constants (GHz): 2.136, 0.619, 0.550

### OC[C@@H]1CC[C@@H]([C@H]2CO2)C1, C8H14O2

24
C8H14O2
C 1.2728 -2.4445 -0.4254
H -0.3534 -0.9819 -1.7804
C -0.8881 2.0220 -0.8982
C 0.9132 -1.0330 -0.0115
H 1.8928 -2.4308 -1.3210
H 1.8368 -0.4965 0.2179
H -0.8102 -1.6884 1.1128
H -1.9024 0.2102 -0.5704
C -0.9023 0.6099 -0.3828
H -1.1693 2.1315 -1.9414
H 1.5093 -3.1814 1.3559
C -0.5817 0.4584 1.1084
H 0.1867 1.1825 1.3883
H 0.5097 -1.1304 2.1515
H 0.8172 0.3273 -1.7156
H 0.3543 -2.9944 -0.6655
H -1.1693 3.0618 1.0238
C -0.0063 -0.9499 1.2084
C -1.0412 3.1960 -0.0426
O 2.0307 -3.1393 0.5526
H -1.4372 4.1141 -0.4568
C 0.1429 -0.2773 -1.1099
H -1.4516 0.6165 1.7445
O 0.2465 2.8176 -0.5425

Harmonic vibrations (cm^-1): 13, 92, 120, 163, 178, 245, 262, 288, 359, 408, 478, 555, 591, 625, 758, 822, 856, 883, 901, 924, 963, 977, 996, 1024, 1045, 1072, 1099, 1108, 1129, 1149, 1168, 1176, 1185, 1198, 1248, 1268, 1291, 1297, 1313, 1324, 1330, 1348, 1373, 1392, 1403, 1429, 1443, 1494, 1497, 1508, 1515, 1537, 2987, 3008, 3030, 3044, 3046, 3048, 3088, 3094, 3099, 3105, 3114, 3120, 3207, 3845
Zero-point energy: 5.806 eV
Entropy at 298.15 K (vibrations below 60 cm^-1 counted as 60): 410.2 J/(mol K)
Rotational constants (GHz): 3.572, 0.651, 0.615